Conformers of c1ccc2c(c1)CCC[C@@H]2OCc1ncns1, calculated (isolated molecules, atoms numbered as in the SMILES, hydrogens last, from a machine-learned potential, ±0.1 kcal/mol):

| conformer | shape | energy above the lowest (kcal/mol) |
| --- | --- | --- |
| 1 | C9-C10-O11-C12 174°; C10-O11-C12-C13 -69°; O11-C12-C13-N14 144° | 0.00 |
| 2 | C9-C10-O11-C12 -63°; C10-O11-C12-C13 -158°; O11-C12-C13-N14 -171° | 0.18 |
| 3 | C9-C10-O11-C12 72°; C10-O11-C12-C13 164°; O11-C12-C13-N14 171° | 0.33 |
| 4 | C9-C10-O11-C12 75°; C10-O11-C12-C13 -107°; O11-C12-C13-N14 166° | 1.39 |
| 5 | C9-C10-O11-C12 69°; C10-O11-C12-C13 -104°; O11-C12-C13-N14 168° | 1.46 |